One bond to hydrogen stretched or pressed: calculated positions (Å) and forces (kJ/mol/Å, ±0.9); atoms in the order of the SMILES, hydrogens last

| molecule | bond | relaxed length (Å) | length (Å) | force on H, away from its neighbour (kJ/mol/Å) | energy above the relaxed shape (kJ/mol) |
| --- | --- | --- | --- | --- | --- |
| C=C(C)/C=C(/C1CC1)C(C)(C)C | C8–H22 | 1.079 | 0.993 | 374.5 | 14.8 |

C=C(C)/C=C(/C1CC1)C(C)(C)C

32
positions, forces
C -2.484 -0.573 1.483 0.0 0.2 1.6
C -1.880 -1.187 0.462 -3.0 0.0 2.6
C -2.025 -2.664 0.229 1.3 -0.2 2.1
C -1.135 -0.440 -0.577 0.4 0.4 -2.0
C 0.085 0.121 -0.552 2.3 -0.4 1.8
C 0.530 0.894 -1.753 -4.7 1.7 4.4
C 0.437 2.401 -1.762 -2.0 -0.5 5.7
C -0.434 1.580 -2.674 -80.3 -0.7 351.5
C 1.080 0.055 0.615 0.1 1.0 -0.6
C 2.511 0.310 0.126 1.2 -2.3 -0.4
C 1.081 -1.315 1.298 1.5 0.5 -3.5
C 0.737 1.137 1.647 -2.0 -2.4 1.2
H -3.075 -1.132 2.198 0.6 1.1 -1.7
H -2.411 0.497 1.620 -0.1 -1.3 -0.6
H -1.052 -3.154 0.266 1.2 -0.3 -0.6
H -2.439 -2.853 -0.762 -1.2 -0.1 -1.7
H -2.677 -3.120 0.972 -0.2 0.1 -0.3
H -1.679 -0.361 -1.515 0.1 0.5 0.1
H 1.417 0.508 -2.237 1.2 0.3 -1.1
H 1.254 2.962 -2.189 0.0 0.6 -1.4
H -0.052 2.868 -0.920 1.6 -0.7 -0.5
H -0.220 1.577 -3.644 82.5 -0.6 -365.3
H -1.486 1.540 -2.440 0.4 0.0 6.3
H 2.622 1.300 -0.311 -0.2 1.6 -0.8
H 3.193 0.237 0.974 -0.4 0.1 0.1
H 2.819 -0.431 -0.613 -0.4 0.0 0.7
H 1.854 -1.335 2.067 0.6 0.2 0.9
H 0.131 -1.538 1.773 -1.8 -0.2 1.5
H 1.303 -2.102 0.576 -0.3 -0.1 0.6
H 0.739 2.126 1.191 0.3 1.0 -0.7
H -0.243 0.958 2.085 0.7 0.4 -0.1
H 1.477 1.133 2.449 0.8 0.0 0.4